Conformers, calculated (isolated molecules, atoms numbered as in the SMILES, hydrogens last, from a machine-learned potential, ±0.4 kJ/mol):

O=CCC(=O)/C=C/CC1CC1

conformer: shape | relative energy (kJ/mol)
1: O1-C2-C3-C4 -115°; C2-C3-C4-O5 -97°; C3-C4-C6-C7 -5°; C6-C7-C8-C9 2°; C7-C8-C9-C10 -152° | 0.00
2: O1-C2-C3-C4 115°; C2-C3-C4-O5 96°; C3-C4-C6-C7 4°; C6-C7-C8-C9 -120°; C7-C8-C9-C10 -82° | 0.22
3: O1-C2-C3-C4 -129°; C2-C3-C4-O5 1°; C3-C4-C6-C7 -1°; C6-C7-C8-C9 -122°; C7-C8-C9-C10 -81° | 3.20
4: O1-C2-C3-C4 -129°; C2-C3-C4-O5 0°; C3-C4-C6-C7 0°; C6-C7-C8-C9 2°; C7-C8-C9-C10 -83° | 3.21
5: O1-C2-C3-C4 135°; C2-C3-C4-O5 14°; C3-C4-C6-C7 178°; C6-C7-C8-C9 119°; C7-C8-C9-C10 83° | 5.89

O=CCC(=O)/C=C\CC1CC1

1: O1-C2-C3-C4 -109°; C2-C3-C4-O5 -94°; C3-C4-C6-C7 164°; C6-C7-C8-C9 109°; C7-C8-C9-C10 -152° | 0.00
2: O1-C2-C3-C4 -129°; C2-C3-C4-O5 0°; C3-C4-C6-C7 -164°; C6-C7-C8-C9 -109°; C7-C8-C9-C10 83° | 0.55
3: O1-C2-C3-C4 129°; C2-C3-C4-O5 -1°; C3-C4-C6-C7 -165°; C6-C7-C8-C9 -109°; C7-C8-C9-C10 83° | 0.65
4: O1-C2-C3-C4 -129°; C2-C3-C4-O5 1°; C3-C4-C6-C7 -163°; C6-C7-C8-C9 -95°; C7-C8-C9-C10 -151° | 1.53
5: O1-C2-C3-C4 -137°; C2-C3-C4-O5 -18°; C3-C4-C6-C7 175°; C6-C7-C8-C9 -172°; C7-C8-C9-C10 -83° | 2.28

C=C[C@H](C)N/C=C\c1ccc(OC)cc1

1: C1-C2-C3-C4 119°; C2-C3-N5-C6 -70°; C3-N5-C6-C7 153°; C6-C7-C8-C9 37°; C10-C11-O12-C13 -180° | 0.00
2: C1-C2-C3-C4 -117°; C2-C3-N5-C6 -67°; C3-N5-C6-C7 -153°; C6-C7-C8-C9 -33°; C10-C11-O12-C13 -1° | 0.64
3: C1-C2-C3-C4 133°; C2-C3-N5-C6 -165°; C3-N5-C6-C7 -151°; C6-C7-C8-C9 146°; C10-C11-O12-C13 180° | 2.63
4: C1-C2-C3-C4 -120°; C2-C3-N5-C6 -168°; C3-N5-C6-C7 154°; C6-C7-C8-C9 32°; C10-C11-O12-C13 0° | 4.87
5: C1-C2-C3-C4 -120°; C2-C3-N5-C6 -168°; C3-N5-C6-C7 154°; C6-C7-C8-C9 -150°; C10-C11-O12-C13 0° | 5.28

Clc1ccnc(SC2CC[C@H]3CSC[C@@H]3CC2)c1

1: N5-C6-S7-C8 -6°; C6-S7-C8-C9 -72° | 0.00
2: N5-C6-S7-C8 5°; C6-S7-C8-C9 -158° | 1.75
3: N5-C6-S7-C8 9°; C6-S7-C8-C9 73° | 4.78
4: N5-C6-S7-C8 -12°; C6-S7-C8-C9 -71° | 5.02
5: N5-C6-S7-C8 -2°; C6-S7-C8-C9 -69° | 8.64